Bond dissociation enthalpies, calculated (isolated molecules, 298.15 K, some bonds left out, ±0.5 kcal/mol):

**C=CC(OC=N)B(O)O**

bond,radicals formed,bond dissociation enthalpy (kcal/mol)
C-C,[CH]=C + N=CO[CH]B(O)O,91.2
C-O,C=C[CH]B(O)O + N=C[O],62.7
C-O,C=CC([O])B(O)O + [CH]=N,94.0
C-B,C=C[CH]OC=N + O[B]O,86.1
C-H,[CH]=CC(OC=N)B(O)O + [H],112.1
C-H,C=[C]C(OC=N)B(O)O + [H],108.9
C-H,C=C[C](OC=N)B(O)O + [H],78.3
C-H,C=CC(O[C]=N)B(O)O + [H],100.8
N-H,C=CC(OC=[N])B(O)O + [H],100.6
O-H,C=CC(OC=N)B([O])O + [H],115.4

**C=Cn1ccc(=O)cc1**

bond,radicals formed,bond dissociation enthalpy (kcal/mol)
C-N,[CH]=C + O=C1C=C[N]C=C1,88.8
C-H,[CH]=Cn1ccc(=O)cc1 + [H],112.3
C-H,C=[C]n1ccc(=O)cc1 + [H],108.7
C-H,C=Cn1[c]cc(=O)cc1 + [H],111.4
C-H,C=Cn1c[c]c(=O)cc1 + [H],115.8

**Fc1ccc2c(Br)c[nH]c2c1**

bond,radicals formed,bond dissociation enthalpy (kcal/mol)
C-F,[F] + Brc1c[nH]c2c[c]ccc12,126.3
C-Br,Fc1ccc2[c]c[nH]c2c1 + [Br],87.7
C-H,Fc1[c]cc2c(Br)c[nH]c2c1 + [H],115.7
C-H,Fc1c[c]c2c(Br)c[nH]c2c1 + [H],114.5
N-H,Fc1ccc2c(c1)[N]C=C2Br + [H],88.8
C-H,Fc1[c]c2[nH]cc(Br)c2cc1 + [H],116.4

**CC1CCC(=O)C(C(C)(C)C)C1**

bond,radicals formed,bond dissociation enthalpy (kcal/mol)
C-C,[CH3] + CC(C)(C)C1C[CH]CCC1=O,89.5
C-C,CC1C[CH]C(=O)CC1 + C[C](C)C,75.2
C-C,C[C](C)C1CC(C)CCC1=O + [CH3],84.8
C-H,[CH2]C1CCC(=O)C(C(C)(C)C)C1 + [H],102.1
C-H,C[C]1CCC(=O)C(C(C)(C)C)C1 + [H],97.5
C-H,CC1[CH]CC(=O)C(C(C)(C)C)C1 + [H],99.0
C-H,CC1C[CH]C(=O)C(C(C)(C)C)C1 + [H],92.1
C-H,CC1CCC(=O)[C](C(C)(C)C)C1 + [H],89.0
C-H,[CH2]C(C)(C)C1CC(C)CCC1=O + [H],102.0
C-H,CC1[CH]C(C(C)(C)C)C(=O)CC1 + [H],98.0